## Enthalpies of homolysis (computed, gas phase, 298.15 K, ±0.6 kcal/mol)

### Nc1cccc2cc([N+](=O)[O-])[nH]c12

{"bond": "C-N", "radicals_formed": "amino radical, [NH2] + O=[N+]([O-])c1cc2ccc[c]c2[nH]1", "enthalpy_of_homolysis_kcal_per_mol": 104.7}
{"bond": "N-H", "radicals_formed": "[NH]c1cccc2cc([N+](=O)[O-])[nH]c12 + hydrogen atom, [H]", "enthalpy_of_homolysis_kcal_per_mol": 85.7}
{"bond": "C-H", "radicals_formed": "Nc1[c]ccc2cc([N+](=O)[O-])[nH]c12 + hydrogen atom, [H]", "enthalpy_of_homolysis_kcal_per_mol": 113.7}
{"bond": "C-H", "radicals_formed": "Nc1c[c]cc2cc([N+](=O)[O-])[nH]c12 + hydrogen atom, [H]", "enthalpy_of_homolysis_kcal_per_mol": 113.1}
{"bond": "C-H", "radicals_formed": "Nc1cc[c]c2cc([N+](=O)[O-])[nH]c12 + hydrogen atom, [H]", "enthalpy_of_homolysis_kcal_per_mol": 114.6}
{"bond": "C-H", "radicals_formed": "Nc1cccc2[c]c([N+](=O)[O-])[nH]c12 + hydrogen atom, [H]", "enthalpy_of_homolysis_kcal_per_mol": 121.9}
{"bond": "N-H", "radicals_formed": "Nc1cccc2c1[N]C([N+](=O)[O-])=C2 + hydrogen atom, [H]", "enthalpy_of_homolysis_kcal_per_mol": 86.1}
{"bond": "C-N", "radicals_formed": "Nc1cccc2c[c][nH]c12 + O=[N+][O-]", "enthalpy_of_homolysis_kcal_per_mol": 79.5}

### O=C(OCCc1ccccc1)c1cccc(Br)c1

{"bond": "C-O", "radicals_formed": "O=[C]c1cccc(Br)c1 + [O]CCc1ccccc1", "enthalpy_of_homolysis_kcal_per_mol": 101.4}
{"bond": "C-O", "radicals_formed": "[O]C(=O)c1cccc(Br)c1 + [CH2]Cc1ccccc1", "enthalpy_of_homolysis_kcal_per_mol": 91.5}
{"bond": "C-C", "radicals_formed": "[CH2]OC(=O)c1cccc(Br)c1 + benzyl radical, [CH2]c1ccccc1", "enthalpy_of_homolysis_kcal_per_mol": 78.3}
{"bond": "C-C", "radicals_formed": "[CH2]COC(=O)c1cccc(Br)c1 + phenyl radical, [c]1ccccc1", "enthalpy_of_homolysis_kcal_per_mol": 104.4}
{"bond": "C-C", "radicals_formed": "O=[C]OCCc1ccccc1 + Brc1c[c]ccc1", "enthalpy_of_homolysis_kcal_per_mol": 107.6}
{"bond": "C-Br", "radicals_formed": "O=C(OCCc1ccccc1)c1c[c]ccc1 + bromine atom, [Br]", "enthalpy_of_homolysis_kcal_per_mol": 82.0}
{"bond": "C-H", "radicals_formed": "O=C(O[CH]Cc1ccccc1)c1cccc(Br)c1 + hydrogen atom, [H]", "enthalpy_of_homolysis_kcal_per_mol": 98.3}
{"bond": "C-H", "radicals_formed": "O=C(OC[CH]c1ccccc1)c1cccc(Br)c1 + hydrogen atom, [H]", "enthalpy_of_homolysis_kcal_per_mol": 89.3}
{"bond": "C-H", "radicals_formed": "O=C(OCCc1[c]cccc1)c1cccc(Br)c1 + hydrogen atom, [H]", "enthalpy_of_homolysis_kcal_per_mol": 112.4}
{"bond": "C-H", "radicals_formed": "O=C(OCCc1c[c]ccc1)c1cccc(Br)c1 + hydrogen atom, [H]", "enthalpy_of_homolysis_kcal_per_mol": 112.6}
{"bond": "C-H", "radicals_formed": "O=C(OCCc1cc[c]cc1)c1cccc(Br)c1 + hydrogen atom, [H]", "enthalpy_of_homolysis_kcal_per_mol": 113.0}
{"bond": "C-H", "radicals_formed": "O=C(OCCc1ccccc1)c1[c]ccc(Br)c1 + hydrogen atom, [H]", "enthalpy_of_homolysis_kcal_per_mol": 114.7}
{"bond": "C-H", "radicals_formed": "O=C(OCCc1ccccc1)c1c[c]cc(Br)c1 + hydrogen atom, [H]", "enthalpy_of_homolysis_kcal_per_mol": 113.1}
{"bond": "C-H", "radicals_formed": "O=C(OCCc1ccccc1)c1cc[c]c(Br)c1 + hydrogen atom, [H]", "enthalpy_of_homolysis_kcal_per_mol": 114.1}
{"bond": "C-H", "radicals_formed": "O=C(OCCc1ccccc1)c1[c]c(Br)ccc1 + hydrogen atom, [H]", "enthalpy_of_homolysis_kcal_per_mol": 115.0}

### O=C(O)c1cc(O)nc(C(=O)O)n1

{"bond": "C-O", "radicals_formed": "O=[C]c1cc(O)nc(C(=O)O)n1 + hydroxyl radical, [OH]", "enthalpy_of_homolysis_kcal_per_mol": 112.2}
{"bond": "C-C", "radicals_formed": "O=[C]O + O=C(O)c1n[c]cc(O)n1", "enthalpy_of_homolysis_kcal_per_mol": 100.3}
{"bond": "C-O", "radicals_formed": "O=C(O)c1c[c]nc(C(=O)O)n1 + hydroxyl radical, [OH]", "enthalpy_of_homolysis_kcal_per_mol": 117.7}
{"bond": "C-C", "radicals_formed": "O=C(O)c1cc(O)n[c]n1 + O=[C]O", "enthalpy_of_homolysis_kcal_per_mol": 98.1}
{"bond": "C-O", "radicals_formed": "O=[C]c1nc(O)cc(C(=O)O)n1 + hydroxyl radical, [OH]", "enthalpy_of_homolysis_kcal_per_mol": 109.1}
{"bond": "O-H", "radicals_formed": "[O]C(=O)c1cc(O)nc(C(=O)O)n1 + hydrogen atom, [H]", "enthalpy_of_homolysis_kcal_per_mol": 112.3}
{"bond": "C-H", "radicals_formed": "O=C(O)c1[c]c(O)nc(C(=O)O)n1 + hydrogen atom, [H]", "enthalpy_of_homolysis_kcal_per_mol": 119.4}
{"bond": "O-H", "radicals_formed": "[O]c1cc(C(=O)O)nc(C(=O)O)n1 + hydrogen atom, [H]", "enthalpy_of_homolysis_kcal_per_mol": 105.8}
{"bond": "O-H", "radicals_formed": "[O]C(=O)c1nc(O)cc(C(=O)O)n1 + hydrogen atom, [H]", "enthalpy_of_homolysis_kcal_per_mol": 110.0}

### C=CC1COC(CO)C1

{"bond": "C-C", "radicals_formed": "vinyl radical, [CH]=C + OCC1C[CH]CO1", "enthalpy_of_homolysis_kcal_per_mol": 98.9}
{"bond": "C-C", "radicals_formed": "C=CC1C[CH]OC1 + [CH2]O", "enthalpy_of_homolysis_kcal_per_mol": 84.5}
{"bond": "C-O", "radicals_formed": "[CH2]C1CC(C=C)CO1 + hydroxyl radical, [OH]", "enthalpy_of_homolysis_kcal_per_mol": 96.8}
{"bond": "C-H", "radicals_formed": "[CH]=CC1COC(CO)C1 + hydrogen atom, [H]", "enthalpy_of_homolysis_kcal_per_mol": 111.3}
{"bond": "C-H", "radicals_formed": "C=[C]C1COC(CO)C1 + hydrogen atom, [H]", "enthalpy_of_homolysis_kcal_per_mol": 108.3}
{"bond": "C-H", "radicals_formed": "C=C[C]1COC(CO)C1 + hydrogen atom, [H]", "enthalpy_of_homolysis_kcal_per_mol": 83.2}
{"bond": "C-H", "radicals_formed": "C=CC1[CH]OC(CO)C1 + hydrogen atom, [H]", "enthalpy_of_homolysis_kcal_per_mol": 94.7}
{"bond": "C-H", "radicals_formed": "C=CC1CO[C](CO)C1 + hydrogen atom, [H]", "enthalpy_of_homolysis_kcal_per_mol": 93.8}
{"bond": "C-H", "radicals_formed": "C=CC1COC([CH]O)C1 + hydrogen atom, [H]", "enthalpy_of_homolysis_kcal_per_mol": 95.0}
{"bond": "O-H", "radicals_formed": "C=CC1COC(C[O])C1 + hydrogen atom, [H]", "enthalpy_of_homolysis_kcal_per_mol": 107.0}
{"bond": "C-H", "radicals_formed": "C=CC1[CH]C(CO)OC1 + hydrogen atom, [H]", "enthalpy_of_homolysis_kcal_per_mol": 99.2}